Computed conformers (isolated molecules, atoms numbered as in the SMILES, hydrogens last, from a machine-learned potential, ±0.4 kJ/mol):

**CC(=O)O[C@H]1CN(S(C)(=O)=O)CCO1**

{"conformer": "1", "shape": "C1-C2-O4-C5 177°; C2-O4-C5-C6 154°; C6-N7-S8-C9 85°; O4 on C5 axial; S8 on N7 axial", "delta_e_kj_per_mol": 0.00}
{"conformer": "2", "shape": "C1-C2-O4-C5 177°; C2-O4-C5-C6 79°; C6-N7-S8-C9 82°; O4 on C5 axial; S8 on N7 equatorial", "delta_e_kj_per_mol": 1.03}
{"conformer": "3", "shape": "C1-C2-O4-C5 178°; C2-O4-C5-C6 83°; C6-N7-S8-C9 138°; O4 on C5 axial; S8 on N7 equatorial", "delta_e_kj_per_mol": 3.85}
{"conformer": "4", "shape": "C1-C2-O4-C5 180°; C2-O4-C5-C6 85°; C6-N7-S8-C9 128°; O4 on C5 axial; S8 on N7 equatorial", "delta_e_kj_per_mol": 4.30}
{"conformer": "5", "shape": "C1-C2-O4-C5 178°; C2-O4-C5-C6 89°; C6-N7-S8-C9 70°; O4 on C5 equatorial; S8 on N7 equatorial", "delta_e_kj_per_mol": 5.06}

**CC(=O)ON1CCO[C@H](C)C1**

{"conformer": "1", "shape": "C1-C2-O4-N5 -177°; C2-O4-N5-C6 -86°; O4 on N5 equatorial; C10 on C9 equatorial", "delta_e_kj_per_mol": 0.00}
{"conformer": "2", "shape": "C1-C2-O4-N5 0°; C2-O4-N5-C6 -121°; O4 on N5 equatorial; C10 on C9 equatorial", "delta_e_kj_per_mol": 7.28}
{"conformer": "3", "shape": "C1-C2-O4-N5 -180°; C2-O4-N5-C6 123°; O4 on N5 axial; C10 on C9 equatorial", "delta_e_kj_per_mol": 12.00}
{"conformer": "4", "shape": "C1-C2-O4-N5 180°; C2-O4-N5-C6 63°; O4 on N5 equatorial; C10 on C9 equatorial", "delta_e_kj_per_mol": 13.74}
{"conformer": "5", "shape": "C1-C2-O4-N5 180°; C2-O4-N5-C6 -124°; O4 on N5 axial; C10 on C9 axial", "delta_e_kj_per_mol": 26.02}

**CC(=O)ON1CCO[C@H](C=O)C1**

{"conformer": "1", "shape": "C1-C2-O4-N5 -177°; C2-O4-N5-C6 -86°; O8-C9-C10-O11 -164°; O4 on N5 equatorial; C10 on C9 equatorial", "delta_e_kj_per_mol": 0.00}
{"conformer": "2", "shape": "C1-C2-O4-N5 176°; C2-O4-N5-C6 85°; O8-C9-C10-O11 -173°; O4 on N5 axial; C10 on C9 equatorial", "delta_e_kj_per_mol": 7.00}
{"conformer": "3", "shape": "C1-C2-O4-N5 -1°; C2-O4-N5-C6 -124°; O8-C9-C10-O11 -169°; O4 on N5 equatorial; C10 on C9 equatorial", "delta_e_kj_per_mol": 9.01}
{"conformer": "4", "shape": "C1-C2-O4-N5 -1°; C2-O4-N5-C6 132°; O8-C9-C10-O11 -161°; O4 on N5 equatorial; C10 on C9 axial", "delta_e_kj_per_mol": 9.23}